Conformers of CO/C=C/[C@H](C=O)C(F)F (calculated, isolated molecules, atoms numbered as in the SMILES, hydrogens last, ±0.4 kJ/mol)

conformer	shape	relative energy (kJ/mol)
1	C1-O2-C3-C4 1°; C3-C4-C5-C6 -114°; C4-C5-C6-O7 -131°; C4-C5-C8-F9 49°	0.0
2	C1-O2-C3-C4 -1°; C3-C4-C5-C6 27°; C4-C5-C6-O7 -105°; C4-C5-C8-F9 -53°	1.9
3	C1-O2-C3-C4 0°; C3-C4-C5-C6 -129°; C4-C5-C6-O7 5°; C4-C5-C8-F9 56°	6.5
4	C1-O2-C3-C4 2°; C3-C4-C5-C6 120°; C4-C5-C6-O7 19°; C4-C5-C8-F9 -170°	10.3

18
CO/C=C/[C@H](C=O)C(F)F conformer 1, 0.0 kJ/mol
C -1.7087 -2.3923 0.4589
O -1.8577 -1.2736 1.3170
C -1.0717 -0.2168 1.0425
C -0.1804 -0.0963 0.0531
C 0.6128 1.1633 -0.1222
C 0.2353 1.8609 -1.4172
O 1.0273 2.2689 -2.2282
C 2.1087 0.9308 -0.0577
F 2.4556 -0.0986 -0.8720
F 2.4601 0.5767 1.2060
H -2.3951 -3.1479 0.8235
H -0.6861 -2.7704 0.4944
H -1.9613 -2.1257 -0.5687
H -1.2400 0.5804 1.7547
H 0.0024 -0.8946 -0.6504
H 0.3591 1.8609 0.6834
H -0.8524 1.9738 -1.5684
H 2.6921 1.8006 -0.3486

18
CO/C=C/[C@H](C=O)C(F)F conformer 2, 1.9 kJ/mol
C -1.8680 -1.4180 1.8641
O -1.8134 -1.5771 0.4567
C -0.9704 -0.7578 -0.1986
C -0.1952 0.1977 0.3292
C 0.7364 1.0327 -0.5122
C 0.2128 1.1377 -1.9259
O 0.6727 0.5303 -2.8611
C 2.1513 0.4940 -0.4980
F 2.5673 0.3404 0.7879
F 2.9854 1.3955 -1.0754
H -2.5858 -2.1466 2.2226
H -0.8913 -1.6068 2.3116
H -2.1992 -0.4121 2.1262
H -0.9863 -0.9698 -1.2595
H -0.1805 0.3837 1.3918
H 0.7763 2.0436 -0.0968
H -0.6687 1.7890 -2.0474
H 2.2566 -0.4565 -1.0152

18
CO/C=C/[C@H](C=O)C(F)F conformer 3, 6.5 kJ/mol
C -0.2619 -0.1635 2.9715
O -0.6736 1.0216 2.3117
C -0.5840 1.0006 0.9680
C -0.1541 -0.0004 0.1964
C -0.1128 0.1447 -1.2882
C -0.8051 -0.9943 -2.0173
O -1.4173 -1.8744 -1.4729
C 1.3003 0.2644 -1.8350
F 2.0387 -0.8092 -1.4481
F 1.9051 1.3708 -1.3453
H -0.3905 0.0199 4.0322
H -0.8778 -1.0090 2.6624
H 0.7855 -0.3798 2.7562
H -0.9197 1.9397 0.5481
H 0.1725 -0.9430 0.6066
H -0.6240 1.0619 -1.6025
H -0.7187 -0.9667 -3.1198
H 1.3375 0.3168 -2.9239

18
CO/C=C/[C@H](C=O)C(F)F conformer 4, 10.3 kJ/mol
C -0.7068 -2.3936 1.7190
O -1.6274 -1.5830 1.0110
C -1.0905 -0.6172 0.2356
C 0.2086 -0.3711 0.0441
C 0.7361 0.7311 -0.8237
C 1.6021 1.7133 -0.0414
O 2.0942 1.4480 1.0250
C -0.3092 1.4795 -1.6183
F 0.3054 2.3005 -2.5140
F -1.0524 2.2757 -0.8039
H -1.3014 -3.0893 2.3001
H -0.0637 -2.9432 1.0297
H -0.0897 -1.7868 2.3832
H -1.8758 -0.0342 -0.2233
H 0.9624 -0.9493 0.5555
H 1.4090 0.3067 -1.5801
H 1.7857 2.6830 -0.5296
H -0.9867 0.8299 -2.1690